Calculated positions (Å), a relaxed molecule. Atoms in no particular order

atom x y z
H1 -1.110 0.892 4.398
C2 -0.128 0.069 -0.806
H3 -0.709 2.044 -1.421
C4 -0.908 0.740 3.347
H5 1.326 -0.791 1.312
C6 -0.392 0.307 0.629
H7 -2.622 1.841 2.680
O8 0.383 0.294 -5.695
F9 1.834 -1.602 3.520
C10 -0.361 1.074 -1.749
H11 -0.290 1.625 -3.835
H12 -2.177 1.454 0.289
C13 1.144 -0.533 3.993
H14 0.958 -2.358 -2.941
H15 1.873 0.206 4.325
C16 0.354 -1.169 -1.243
N17 0.603 -0.625 -4.919
C18 0.198 -0.007 2.953
C19 -1.499 1.058 1.033
F20 0.458 -0.946 5.090
C21 0.456 -0.221 1.604
O22 1.016 -1.728 -5.242
C23 -0.123 0.856 -3.097
C24 0.351 -0.384 -3.493
H25 0.518 -1.962 -0.528
C26 -1.754 1.271 2.382
C27 0.596 -1.405 -2.588

Bonds of each atom but hydrogen, with their lengths:
C2: C6 1.478, C10 1.398, C16 1.399
C4: H1 1.081, C18 1.392, C26 1.389
C6: C2 1.478, C19 1.397, C21 1.396
O8: N17 1.223
F9: C13 1.357
C10: C2 1.398, H3 1.081, C23 1.386
C13: F9 1.357, H15 1.090, C18 1.501, F20 1.358
C16: C2 1.399, H25 1.080, C27 1.387
N17: O8 1.223, O22 1.221, C24 1.468
C18: C4 1.392, C13 1.501, C21 1.390
C19: C6 1.397, H12 1.082, C26 1.389
F20: C13 1.358
C21: H5 1.080, C6 1.396, C18 1.390
O22: N17 1.221
C23: C10 1.386, H11 1.079, C24 1.385
C24: N17 1.468, C23 1.385, C27 1.386
C26: C4 1.389, H7 1.080, C19 1.389
C27: H14 1.079, C16 1.387, C24 1.386

Double bond: N17=O22
Aromatic bonds: C2:C10, C2:C16, C4:C18, C4:C26, C6:C19, C6:C21, C10:C23, C16:C27, C18:C21, C19:C26, C23:C24, C24:C27

SMILES: O=[N+]([O-])c1ccc(-c2cccc(C(F)F)c2)cc1

Atoms in the order of the SMILES: O22, N17, O8, C24, C23, C10, C2, C6, C19, C26, C4, C18, C13, F9, F20, C21, C16, C27